Computed enthalpies of homolysis (isolated molecules, 298.15 K, machine-learned potential, ±2 kJ/mol)

CC1CC(c2ccccc2)CCC1C(=O)O:

bond	radicals formed	enthalpy of homolysis (kJ/mol)
C-C	methyl radical, [CH3] + O=C(O)C1[CH]CC(c2ccccc2)CC1	376.1
C-C	CC1C[CH]CCC1C(=O)O + phenyl radical, [c]1ccccc1	427.4
C-C	CC1[CH]CCC(c2ccccc2)C1 + O=[C]O	385.6
C-O	CC1CC(c2ccccc2)CCC1[C]=O + hydroxyl radical, [OH]	456.2
C-H	[CH2]C1CC(c2ccccc2)CCC1C(=O)O + hydrogen atom, [H]	426.5
C-H	C[C]1CC(c2ccccc2)CCC1C(=O)O + hydrogen atom, [H]	414.6
C-H	CC1[CH]C(c2ccccc2)CCC1C(=O)O + hydrogen atom, [H]	414.8
C-H	CC1C[C](c2ccccc2)CCC1C(=O)O + hydrogen atom, [H]	372.9
C-H	CC1CC(c2[c]cccc2)CCC1C(=O)O + hydrogen atom, [H]	469.9
C-H	CC1CC(c2c[c]ccc2)CCC1C(=O)O + hydrogen atom, [H]	470.3
C-H	CC1CC(c2cc[c]cc2)CCC1C(=O)O + hydrogen atom, [H]	472.4
C-H	CC1CC(c2ccccc2)[CH]CC1C(=O)O + hydrogen atom, [H]	415.0
C-H	CC1CC(c2ccccc2)C[CH]C1C(=O)O + hydrogen atom, [H]	420.0
C-H	CC1CC(c2ccccc2)CC[C]1C(=O)O + hydrogen atom, [H]	386.7
O-H	CC1CC(c2ccccc2)CCC1C([O])=O + hydrogen atom, [H]	456.5

NC(=O)C12CCC1CC2:

bond	radicals formed	enthalpy of homolysis (kJ/mol)
C-N	amino radical, [NH2] + O=[C]C12CCC1CC2	408.6
C-C	N[C]=O + C1CC2CC[C]12	391.0
N-H	[NH]C(=O)C12CCC1CC2 + hydrogen atom, [H]	466.3
C-H	NC(=O)C12[CH]CC1CC2 + hydrogen atom, [H]	409.4
C-H	NC(=O)C12C[CH]C1CC2 + hydrogen atom, [H]	414.7
C-H	NC(=O)C12CC[C]1CC2 + hydrogen atom, [H]	433.1

C#CCC(=O)CC=O:

bond	radicals formed	enthalpy of homolysis (kJ/mol)
C-C	[C]#C + [CH2]C(=O)CC=O	495.0
C-C	C#C[CH2] + O=[C]CC=O	304.4
C-C	C#CC[C]=O + [CH2]C=O	322.1
C-C	C#CCC([CH2])=O + formyl radical, [CH]=O	318.8
C-H	[C]#CCC(=O)CC=O + hydrogen atom, [H]	558.9
C-H	C#C[CH]C(=O)CC=O + hydrogen atom, [H]	354.6
C-H	C#CCC(=O)[CH]C=O + hydrogen atom, [H]	378.3
C-H	C#CCC(=O)C[C]=O + hydrogen atom, [H]	374.1

CC(=O)COC(=O)c1cccc(N)c1:

bond	radicals formed	enthalpy of homolysis (kJ/mol)
C-C	methyl radical, [CH3] + Nc1cccc(C(=O)OC[C]=O)c1	357.4
C-C	acetyl radical, C[C]=O + [CH2]OC(=O)c1cccc(N)c1	339.9
C-O	[CH2]C(C)=O + Nc1cccc(C([O])=O)c1	341.5
C-O	CC(=O)C[O] + Nc1cccc([C]=O)c1	415.1
C-C	CC(=O)CO[C]=O + Nc1c[c]ccc1	457.0
C-N	CC(=O)COC(=O)c1c[c]ccc1 + amino radical, [NH2]	438.3
C-H	[CH2]C(=O)COC(=O)c1cccc(N)c1 + hydrogen atom, [H]	402.9
C-H	CC(=O)[CH]OC(=O)c1cccc(N)c1 + hydrogen atom, [H]	372.0
C-H	CC(=O)COC(=O)c1[c]ccc(N)c1 + hydrogen atom, [H]	479.6
C-H	CC(=O)COC(=O)c1c[c]cc(N)c1 + hydrogen atom, [H]	472.2
C-H	CC(=O)COC(=O)c1cc[c]c(N)c1 + hydrogen atom, [H]	474.3
N-H	CC(=O)COC(=O)c1cccc([NH])c1 + hydrogen atom, [H]	385.0
C-H	CC(=O)COC(=O)c1[c]c(N)ccc1 + hydrogen atom, [H]	478.5

C=CCOC(=N)CC(C)C:

bond	radicals formed	enthalpy of homolysis (kJ/mol)
C-C	vinyl radical, [CH]=C + [CH2]OC(=N)CC(C)C	415.8
C-O	allyl radical, [CH2]C=C + CC(C)CC(=N)[O]	272.7
C-O	C=CC[O] + CC(C)C[C]=N	411.8
C-C	C=CCO[C]=N + [CH2]C(C)C	397.1
C-C	[CH2]C(=N)OCC=C + isopropyl radical, C[CH]C	345.5
C-C	C=CCOC(=N)C[CH]C + methyl radical, [CH3]	373.9
C-H	[CH]=CCOC(=N)CC(C)C + hydrogen atom, [H]	468.8
C-H	C=[C]COC(=N)CC(C)C + hydrogen atom, [H]	457.9
C-H	C=C[CH]OC(=N)CC(C)C + hydrogen atom, [H]	347.2
N-H	C=CCOC(=[N])CC(C)C + hydrogen atom, [H]	410.2
C-H	C=CCOC(=N)[CH]C(C)C + hydrogen atom, [H]	389.5
C-H	C=CCOC(=N)C[C](C)C + hydrogen atom, [H]	405.8
C-H	[CH2]C(C)CC(=N)OCC=C + hydrogen atom, [H]	426.3

O=CN(CBr)Cc1cccs1:

bond	radicals formed	enthalpy of homolysis (kJ/mol)
C-N	formyl radical, [CH]=O + BrC[N]Cc1cccs1	398.7
C-N	O=C[N]Cc1cccs1 + [CH2]Br	401.3
C-Br	[CH2]N(C=O)Cc1cccs1 + bromine atom, [Br]	275.5
C-N	O=C[N]CBr + [CH2]c1cccs1	351.8
C-C	[CH2]N(C=O)CBr + [c]1cccs1	432.8
C-H	O=[C]N(CBr)Cc1cccs1 + hydrogen atom, [H]	397.0
C-H	O=CN([CH]Br)Cc1cccs1 + hydrogen atom, [H]	406.6
C-H	O=CN([CH]c1cccs1)CBr + hydrogen atom, [H]	360.1
C-H	O=CN(CBr)Cc1[c]ccs1 + hydrogen atom, [H]	485.2
C-H	O=CN(CBr)Cc1c[c]cs1 + hydrogen atom, [H]	484.2
C-H	O=CN(CBr)Cc1cc[c]s1 + hydrogen atom, [H]	492.4

CC(=O)CC(=O)C=CCN(C)C:

bond	radicals formed	enthalpy of homolysis (kJ/mol)
C-C	methyl radical, [CH3] + CN(C)CC=CC(=O)C[C]=O	358.2
C-C	acetyl radical, C[C]=O + [CH2]C(=O)C=CCN(C)C	325.2
C-C	[CH2]C(C)=O + CN(C)CC=C[C]=O	325.1
C-C	CC(=O)C[C]=O + [CH]=CCN(C)C	411.0
C-C	[CH]=CC(=O)CC(C)=O + [CH2]N(C)C	392.7
C-N	[CH2]C=CC(=O)CC(C)=O + C[N]C	262.5
C-N	C[N]CC=CC(=O)CC(C)=O + methyl radical, [CH3]	330.3
C-H	[CH2]C(=O)CC(=O)C=CCN(C)C + hydrogen atom, [H]	403.3
C-H	CC(=O)[CH]C(=O)C=CCN(C)C + hydrogen atom, [H]	385.9
C-H	CC(=O)CC(=O)[C]=CCN(C)C + hydrogen atom, [H]	447.4
C-H	CC(=O)CC(=O)C=[C]CN(C)C + hydrogen atom, [H]	455.7
C-H	CC(=O)CC(=O)C=C[CH]N(C)C + hydrogen atom, [H]	297.2
C-H	[CH2]N(C)CC=CC(=O)CC(C)=O + hydrogen atom, [H]	398.7

C=CC1CCN(C#N)C1:

bond	radicals formed	enthalpy of homolysis (kJ/mol)
C-C	vinyl radical, [CH]=C + N#CN1C[CH]CC1	413.6
C-N	C=CC1CC[N]C1 + [C]#N	452.3
C-H	[CH]=CC1CCN(C#N)C1 + hydrogen atom, [H]	466.3
C-H	C=[C]C1CCN(C#N)C1 + hydrogen atom, [H]	453.2
C-H	C=C[C]1CCN(C#N)C1 + hydrogen atom, [H]	348.2
C-H	C=CC1[CH]CN(C#N)C1 + hydrogen atom, [H]	418.3
C-H	C=CC1C[CH]N(C#N)C1 + hydrogen atom, [H]	389.4
C-H	C=CC1[CH]N(C#N)CC1 + hydrogen atom, [H]	389.2